Reaction enthalpies from bond strengths (computed, gas phase, 298.15 K, bond dissociation enthalpies in kJ/mol, ±2 kJ/mol):

CP(C)C=CC(=O)O + BrBr → CP(C)C=CBr + O=C(O)Br: ΔH -1.4 kJ/mol
  broken: C-C in CP(C)C=CC(=O)O 427.0, Br-Br in BrBr 192.5
  formed: C-Br in CP(C)C=CBr 333.2, C-Br in O=C(O)Br 287.7